Tautomeric equilibria, calculated (gas phase, 298.15 K, ±2 kJ/mol)

| tautomer A | tautomer B | ΔH (A to B) (kJ/mol) | ΔG (A to B) (kJ/mol) |
| --- | --- | --- | --- |
| Cc1ccc(CC(=O)OP(=O)(O)O)cc1 | Cc1ccc(C=C(O)OP(=O)(O)O)cc1 | 82.8 | 77.3 |
| NC(=O)CC(=O)OP(=O)(O)O | N=C(O)C=C(O)OP(=O)(O)O | 98.8 | 100.8 |
| NC(=O)CC(=O)OP(=O)(O)O | NC(O)=CC(=O)OP(=O)(O)O | 21.1 | 18.8 |
| NC(=O)CC(=O)OP(=O)(O)O | N=C(O)CC(=O)OP(=O)(O)O | 63.6 | 61.1 |
| NC(=O)CC(=O)OP(=O)(O)O | NC(=O)C=C(O)OP(=O)(O)O | 45.3 | 42.2 |
| NCC(=O)OP(=O)(O)O | N=CC(O)OP(=O)(O)O | 70.7 | 74.1 |
| NCC(=O)OP(=O)(O)O | NC=C(O)OP(=O)(O)O | 83.2 | 87.0 |
| O=C(CC(F)(F)F)OP(=O)(O)O | O=P(O)(O)OC(O)=CC(F)(F)F | 78.4 | 80.5 |
| O=C(CC(F)F)OP(=O)(O)O | O=P(O)(O)OC(O)=CC(F)F | 93.5 | 94.3 |
| O=C(CC1CCC1)OP(=O)(O)O | O=P(O)(O)OC(O)=CC1CCC1 | 91.4 | 89.7 |